Electron affinities of radicals (computed, isolated molecules, 298.15 K, machine-learned potential, ±1.7 kJ/mol):

radical	anion	electron affinity (kJ/mol)
[O]CP	[O-]CP	189
[O]CCP	[O-]CCP	198
[O]CCCP	[O-]CCCP	209
[O]CCPC1CCC1	[O-]CCPC1CCC1	214
[O]PCC=O	O=CCP[O-]	227
O=C[CH]PO	O=C[CH-]PO	245
OB(O)CP[S]	OB(O)CP[S-]	248
[O]B(O)CPS	[O-]B(O)CPS	331